Electron affinities of radicals (computed, isolated molecules, 298.15 K, machine-learned potential, ±0.02 eV)

radical: anion; electron affinity (eV)
C=CCc1ccc([NH])cc1: C=CCc1ccc([NH-])cc1; 1.620